# Geometry (computed, gas phase, Å, at the energy minimum)

## C#Cc1ncccc1N(C)[C@@H]1C[C@H]2CCOC[C@@H]2C1, C16H20N2O

Rotational constants (GHz): 0.773, 0.200, 0.186

39
C#Cc1ncccc1N(C)[C@@H]1C[C@H]2CCOC[C@@H]2C1
C -0.782 -0.128 -0.532
H 0.849 0.222 -1.945
H -0.371 -2.163 4.817
H -0.593 3.679 0.948
H 2.228 4.783 -0.981
C 0.679 0.283 -0.868
C 1.237 -4.694 -0.094
O 0.252 4.505 -0.755
H -1.437 1.240 1.013
H 2.845 2.343 -0.762
H -2.824 -1.754 0.071
C -0.129 -2.339 0.241
H 1.176 -4.293 -2.202
H 1.401 -0.370 -0.382
H 1.740 2.636 -2.110
H -1.691 4.136 -0.371
H -0.064 -2.163 -1.903
C -1.480 1.177 -0.078
N -0.838 -1.146 0.516
C -2.215 -1.429 0.925
C 0.210 -2.759 -1.044
C 0.904 -3.948 -1.216
C 0.020 -2.769 2.667
C -0.191 -2.443 3.809
H -2.223 -2.209 1.680
H 0.928 1.734 0.681
C -0.729 3.680 -0.143
H 1.765 4.085 0.580
C 0.281 -3.161 1.312
N 0.938 -4.316 1.147
H -1.291 -0.489 -1.439
H -2.665 -0.538 1.356
H -0.760 2.309 -1.761
C 0.788 1.732 -0.408
C -0.610 2.270 -0.675
C 1.574 4.058 -0.501
H -2.524 1.222 -0.385
C 1.828 2.646 -1.021
H 1.775 -5.628 -0.189

## C#Cc1ncccc1N(C)[C@@H]1C[C@H]2CCOC[C@H]2C1, C16H20N2O

Rotational constants (GHz): 0.752, 0.218, 0.194

39
C#Cc1ncccc1N(C)[C@@H]1C[C@H]2CCOC[C@H]2C1
H -0.119 -3.073 -0.554
C 0.476 1.171 -3.048
H 3.003 2.665 -1.555
N -0.384 -1.350 0.615
H 0.342 3.194 -3.817
H 2.299 0.117 -2.631
O 1.063 3.235 -1.937
H 0.159 -1.451 -2.341
C 1.371 0.363 -2.109
C -2.450 -0.231 4.043
H 0.420 0.686 -4.025
H 1.548 -4.305 3.322
H -0.541 1.223 -2.654
H -0.294 1.794 -0.152
C -0.858 -2.641 0.115
C 1.656 1.151 -0.825
H 1.997 2.580 -3.654
C 0.836 -3.526 3.213
H -2.957 0.013 4.967
C -0.256 -0.369 -0.462
H -1.806 -2.531 -0.430
C 0.027 -2.637 3.102
H -2.191 0.695 0.812
H 2.499 0.683 -0.311
C -2.688 0.497 2.886
H -1.006 -3.327 0.942
H -3.387 1.321 2.892
H -1.244 -0.173 -0.906
H 0.610 0.921 1.078
C -2.017 0.144 1.724
C 0.384 0.957 0.014
C 0.683 -0.886 -1.570
H 2.026 3.180 -0.169
H 1.428 -1.540 -1.110
C 2.009 2.604 -1.093
C 0.999 2.588 -3.196
C -1.117 -0.920 1.744
N -1.590 -1.247 4.099
C -0.931 -1.575 2.981